**Computed bond lengths and angles (gas phase, atoms numbered as in the SMILES, hydrogens last)**

C[C@](COCc1ccccc1)(CS(C)(=O)=O)[C@@H]1CCS1

bond	length (Å)
C1-C2	1.529
C2-C3	1.526
C3-O4	1.416
O4-C5	1.419
C5-C6	1.506
C6:C7	1.391
C7:C8	1.393
C8:C9	1.389
C9:C10	1.393
C10:C11	1.388
C2-C12	1.534
C12-S13	1.779
S13-C14	1.768
S13=O15	1.435
S13=O16	1.438
C2-C17	1.533
C17-C18	1.538
C18-C19	1.534
C19-S20	1.835
C11:C6	1.396
S20-C17	1.846

angle	value (degrees)
C1-C2-C3	108.1
C1-C2-C12	112.6
C1-C2-C17	107.6
C3-C2-C12	111.0
C3-C2-C17	108.2
C12-C2-C17	109.2
C2-C3-O4	109.3
C3-O4-C5	112.0
O4-C5-C6	112.5
C5-C6-C7	121.1
C5-C6-C11	119.8
C7-C6-C11	119.1
C6-C7-C8	120.6
C7-C8-C9	120.0

CC(=O)N(C)Cc1ccc(N)cc1

bond	length (Å)
C1-C2	1.512
C2=O3	1.224
C2-N4	1.363
N4-C5	1.447
N4-C6	1.458
C6-C7	1.506
C7:C8	1.391
C8:C9	1.391
C9:C10	1.393
C10-N11	1.398
C10:C12	1.398
C12:C13	1.386
C13:C7	1.397

angle	value (degrees)
C1-C2-O3	120.6
C1-C2-N4	117.5
O3-C2-N4	121.9
C2-N4-C5	124.4
C2-N4-C6	118.6
C5-N4-C6	115.6
N4-C6-C7	112.7
C6-C7-C8	121.6
C6-C7-C13	120.2
C8-C7-C13	118.2
C7-C8-C9	121.3
C8-C9-C10	120.3
C9-C10-N11	120.8
C9-C10-C12	118.7

C#CCC(OC)(OC)C(F)F

bond	length (Å)
C1#C2	1.205
C2-C3	1.459
C3-C4	1.535
C4-O5	1.395
O5-C6	1.427
C4-O7	1.395
O7-C8	1.420
C4-C9	1.535
C9-F10	1.356
C9-F11	1.353

angle	value (degrees)
C1-C2-C3	179.2
C2-C3-C4	113.3
C3-C4-O5	103.6
C3-C4-O7	113.9
C3-C4-C9	109.1
O5-C4-O7	113.2
O5-C4-C9	113.8
O7-C4-C9	103.4
C4-O5-C6	116.9
C4-O7-C8	115.1
C4-C9-F10	109.3
C4-C9-F11	111.4
F10-C9-F11	107.3

COC/C(C)=C/c1ccc([N+](=O)[O-])cc1

bond	length (Å)
C1-O2	1.411
O2-C3	1.414
C3-C4	1.506
C4-C5	1.499
C4=C6	1.342
C6-C7	1.470
C7:C8	1.399
C8:C9	1.388
C9:C10	1.386
C10-N11	1.467
N11=O12	1.222
N11-O13	1.223
C10:C14	1.387
C14:C15	1.386
C15:C7	1.401

angle	value (degrees)
C1-O2-C3	112.1
O2-C3-C4	112.4
C3-C4-C5	114.8
C3-C4-C6	119.4
C5-C4-C6	125.8
C4-C6-C7	127.5
C6-C7-C8	122.5
C6-C7-C15	119.0
C8-C7-C15	118.5
C7-C8-C9	121.0
C8-C9-C10	118.7
C9-C10-N11	118.9
C9-C10-C14	122.1
N11-C10-C14	119.0

CCC(C)(CC)N(N)c1nnn[nH]1

bond	length (Å)
C1-C2	1.521
C2-C3	1.538
C3-C4	1.526
C3-C5	1.537
C5-C6	1.523
C3-N7	1.491
N7-N8	1.414
N7-C9	1.368
C9:N10	1.320
N10:N11	1.367
N11:N12	1.281
N12:N13	1.353
N13:C9	1.343

angle	value (degrees)
C1-C2-C3	115.3
C2-C3-C4	109.1
C2-C3-C5	108.5
C2-C3-N7	109.1
C4-C3-C5	110.5
C4-C3-N7	108.2
C5-C3-N7	111.5
C3-C5-C6	115.3
C3-N7-N8	120.9
C3-N7-C9	120.1
N8-N7-C9	111.0
N7-C9-N10	128.5
N7-C9-N13	123.1
N10-C9-N13	108.4